Proton affinities, computed (isolated molecules, 298.15 K, machine-learned potential, ±2 kJ/mol)

O=C(O)c1ccc2nc(O)[nH]c2c1:

ion formed: atom | proton affinity (kJ/mol)
O=C(O)c1ccc2[nH+]c(O)[nH]c2c1: N | 912.1
OC(=[OH+])c1ccc2nc(O)[nH]c2c1: O | 857.9

O=C(O)c1ccc2nc(S)[nH]c2c1:

O=C(O)c1ccc2[nH+]c(S)[nH]c2c1: N | 927.7
OC(=[OH+])c1ccc2nc(S)[nH]c2c1: O | 854.3
O=C(O)c1ccc2nc([SH2+])[nH]c2c1: S | 734.8

O=C(O)c1nc2ccc(Br)cc2[nH]1:

O=C(O)c1[nH]c2cc(Br)ccc2[nH+]1: N | 912.6
OC(=[OH+])c1nc2ccc(Br)cc2[nH]1: O | 824.3
O=C([OH2+])c1nc2ccc(Br)cc2[nH]1: O | 743.3

O=C(O)c1nc2ccc(C3CC3)cc2[nH]1:

O=C(O)c1[nH]c2cc(C3CC3)ccc2[nH+]1: N | 938.5
OC(=[OH+])c1nc2ccc(C3CC3)cc2[nH]1: O | 849.9
O=C([OH2+])c1nc2ccc(C3CC3)cc2[nH]1: O | 766.1

O=C(O)c1nc2ccc(CO)cc2[nH]1:

O=C(O)c1[nH]c2cc(CO)ccc2[nH+]1: N | 938.0
OCc1ccc2nc(C(O)=[OH+])[nH]c2c1: O | 846.5
O=C(O)c1nc2ccc(C[OH2+])cc2[nH]1: O | 790.1

O=C(O)c1nc2ccc(F)cc2[nH]1:

O=C(O)c1[nH]c2cc(F)ccc2[nH+]1: N | 912.1
OC(=[OH+])c1nc2ccc(F)cc2[nH]1: O | 825.5
O=C([OH2+])c1nc2ccc(F)cc2[nH]1: O | 743.9